Calculated geometry (isolated molecules, Å, at the energy minimum):

41
C15H18N2O5S
C -3.277 -2.671 -2.101
H -0.818 -0.950 3.210
C 0.246 -0.072 -1.611
H -0.207 1.560 2.959
H -5.531 -4.103 -2.333
H 2.573 -0.094 -2.782
C -2.774 -1.174 0.168
H -1.399 -1.931 -2.832
N 0.093 -1.218 2.864
C 2.347 2.525 0.263
H -0.004 -1.444 1.884
O 4.131 2.167 1.784
O 3.745 0.318 -1.188
H -2.581 -0.581 1.054
S -5.705 -3.596 -1.109
O 2.232 2.992 -1.071
C -2.104 -1.929 -2.018
C 1.219 2.244 -1.710
C 1.677 1.130 0.343
H -4.647 -1.901 0.898
C 1.075 -0.168 3.077
H 2.365 0.400 0.767
H -0.558 0.040 0.214
H 2.029 -0.507 2.672
H 0.222 2.618 -1.460
O 0.221 -0.400 -2.786
H 1.816 3.194 0.946
H -3.465 -3.252 -2.993
H 4.527 2.812 -0.096
O 0.485 1.192 1.108
H 1.232 -0.047 4.150
N -0.676 -0.416 -0.684
C 0.724 1.203 2.520
C 2.682 0.287 -1.758
C -1.846 -1.174 -0.875
C 1.396 0.823 -1.137
C -4.203 -2.674 -1.061
H 1.521 1.914 2.756
C -3.940 -1.915 0.080
H 1.370 2.296 -2.786
C 3.804 2.501 0.672
SMILES: NCCO[C@@H]1[C@@H](C=O)OC[C@]1(C=O)C(=O)Nc1ccc(S)cc1